Reaction enthalpies from bond strengths (computed, gas phase, 298.15 K, bond dissociation enthalpies in kcal/mol, ±0.5 kcal/mol)

C#CCC1CC=CCC1 + N (ammonia) → NCC1CC=CCC1 + C#C (acetylene); broken C-C in C#CCC1CC=CCC1 125.8, N-H in N (ammonia) 107.2; formed C-N in NCC1CC=CCC1 85.5, C-H in C#C (acetylene) 133.2; ΔH 233.0 - 218.7 = 14.3 kcal/mol

C=CC=NCN + ClCl (chlorine) → NCl + C=CC=NCCl; broken N-C in C=CC=NCN 71.3, Cl-Cl in ClCl (chlorine) 57.8; formed N-Cl in NCl 61.3, C-Cl in C=CC=NCCl 66.0; ΔH 129.1 - 127.3 = 1.8 kcal/mol

[SiH3]CCCl + N (ammonia) → NCCl + C[SiH3]; broken C-C in [SiH3]CCCl 85.7, N-H in N (ammonia) 107.2; formed C-N in NCCl 89.0, C-H in C[SiH3] 101.5; ΔH 192.9 - 190.5 = 2.4 kcal/mol

CCC#CCS + ClCl (chlorine) → Cl (hydrogen chloride) + CC(Cl)C#CCS; broken H-C in CCC#CCS 88.0, Cl-Cl in ClCl (chlorine) 57.8; formed H-Cl in Cl (hydrogen chloride) 103.0, C-Cl in CC(Cl)C#CCS 70.5; ΔH 145.8 - 173.5 = -27.7 kcal/mol